Calculated conformers (gas phase, atoms numbered as in the SMILES, hydrogens last, from a machine-learned potential, ±0.4 kJ/mol):

CC(C)(C)[C@H](CF)CCF:

conformer: shape | energy above the lowest (kJ/mol)
1: C1-C2-C5-C6 57°; C2-C5-C6-F7 -81°; C2-C5-C8-C9 178°; C5-C8-C9-F10 56° | 0.00
2: C1-C2-C5-C6 -168°; C2-C5-C6-F7 -177°; C2-C5-C8-C9 -141°; C5-C8-C9-F10 65° | 2.21
3: C1-C2-C5-C6 -167°; C2-C5-C6-F7 80°; C2-C5-C8-C9 -149°; C5-C8-C9-F10 -174° | 5.20
4: C1-C2-C5-C6 58°; C2-C5-C6-F7 170°; C2-C5-C8-C9 -105°; C5-C8-C9-F10 179° | 6.20
5: C1-C2-C5-C6 87°; C2-C5-C6-F7 -64°; C2-C5-C8-C9 -62°; C5-C8-C9-F10 -54° | 9.14

C=C/C=C(/C=O)c1ccc([N+](=O)[O-])cc1:

1: C1-C2-C3-C4 177°; C3-C4-C5-O6 -177°; C3-C4-C7-C8 130°; C9-C10-N11-O12 -1° | 0.00
2: C1-C2-C3-C4 178°; C3-C4-C5-O6 0°; C3-C4-C7-C8 129°; C9-C10-N11-O12 180° | 8.33
3: C1-C2-C3-C4 180°; C3-C4-C5-O6 0°; C3-C4-C7-C8 -91°; C9-C10-N11-O12 1° | 12.92
4: C1-C2-C3-C4 -33°; C3-C4-C5-O6 -176°; C3-C4-C7-C8 -55°; C9-C10-N11-O12 179° | 16.31

C=C/C=C(\C=O)c1ccc([N+](=O)[O-])cc1:

1: C1-C2-C3-C4 180°; C3-C4-C5-O6 179°; C3-C4-C7-C8 137°; C9-C10-N11-O12 -1° | 0.00
2: C1-C2-C3-C4 -179°; C3-C4-C5-O6 11°; C3-C4-C7-C8 -139°; C9-C10-N11-O12 -1° | 2.93
3: C1-C2-C3-C4 -43°; C3-C4-C5-O6 169°; C3-C4-C7-C8 -39°; C9-C10-N11-O12 -2° | 10.97